Torsional profiles (computed, gas phase, the rest relaxed at each angle, atoms numbered as in the SMILES, hydrogens last, ±0.004 eV)

NCc1ccccn1

N1-C2-C3-C4 angle (degrees)	relative energy (eV)
-165	0.018
-150	0.006
-135	0.000
-120	0.001
-105	0.010
-90	0.027
-75	0.048
-60	0.065
-45	0.070
-30	0.061
-15	0.049
0	0.043
15	0.049
30	0.061
45	0.070
60	0.065
75	0.048
90	0.027
105	0.010
120	0.001
135	0.000
150	0.006
165	0.018
180	0.025

O=C=NCc1ccc(Cl)cc1

C2-N3-C4-C5 angle (degrees)	relative energy (eV)
-165	0.053
-150	0.051
-135	0.048
-120	0.043
-105	0.036
-90	0.028
-75	0.019
-60	0.012
-45	0.006
-30	0.002
-15	0.001
0	0.000
15	0.001
30	0.002
45	0.006
60	0.012
75	0.019
90	0.028
105	0.036
120	0.043
135	0.048
150	0.051
165	0.053
180	0.054

CC#CCO[SiH3]

C3-C4-O5-Si6 angle (degrees)	relative energy (eV)
-165	0.053
-150	0.057
-135	0.062
-120	0.060
-105	0.047
-90	0.028
-75	0.011
-60	0.001
-45	0.000
-30	0.006
-15	0.013
0	0.016
15	0.013
30	0.006
45	0.000
60	0.001
75	0.011
90	0.028
105	0.047
120	0.060
135	0.062
150	0.057
165	0.053
180	0.051

O=C1CC[C@@H](c2ccccc2)N1

C4-C5-C6-C7 angle (degrees)	relative energy (eV)
-165	0.109
-150	0.080
-135	0.040
-120	0.011
-105	0.000
-90	0.006
-75	0.027
-60	0.062
-45	0.100
-30	0.119
-15	0.119
0	0.117
15	0.110
30	0.086
45	0.044
60	0.010
75	0.000
90	0.008
105	0.030
120	0.062
135	0.097
150	0.118
165	0.120
180	0.117